Computed positions (Å), relaxed molecules. Atoms in the order of the SMILES, hydrogens last

# C=C(/C=C\C#CC)C(C)(C)C

C3=C4 Z: C2 and C5 on the same side

atom x y z
C1 0.252 0.896 -1.181
C2 0.028 0.656 0.117
C3 1.127 0.224 0.998
C4 2.122 -0.633 0.701
C5 2.307 -1.317 -0.534
C6 2.510 -1.933 -1.555
C7 2.724 -2.654 -2.805
C8 -1.334 0.825 0.781
C9 -1.272 1.964 1.807
C10 -1.710 -0.478 1.495
C11 -2.425 1.156 -0.232
H12 -0.536 1.208 -1.850
H13 1.243 0.791 -1.597
H14 1.120 0.610 2.009
H15 2.853 -0.847 1.470
H16 3.775 -2.630 -3.089
H17 2.143 -2.208 -3.610
H18 2.424 -3.696 -2.705
H19 -2.253 2.102 2.263
H20 -0.563 1.758 2.608
H21 -0.982 2.899 1.326
H22 -1.782 -1.299 0.782
H23 -0.969 -0.749 2.247
H24 -2.675 -0.366 1.992
H25 -2.512 0.379 -0.991
H26 -2.235 2.107 -0.730
H27 -3.383 1.236 0.284

# COc1ccc(CO[P@](=O)(O)OC)cc1

atom x y z
C1 4.359 -0.380 -1.454
O2 3.546 0.778 -1.461
C3 2.473 0.782 -0.632
C4 2.122 -0.271 0.207
C5 0.994 -0.151 1.021
C6 0.217 1.000 1.009
C7 -1.026 1.093 1.841
O8 -2.220 0.859 1.055
P9 -2.417 -0.580 0.453
O10 -1.910 -1.673 1.276
O11 -1.806 -0.567 -1.013
O12 -3.952 -0.519 0.159
C13 -4.562 -1.671 -0.436
C14 0.585 2.048 0.158
C15 1.698 1.946 -0.653
H16 4.791 -0.554 -0.467
H17 3.794 -1.261 -1.763
H18 5.153 -0.192 -2.168
H19 2.707 -1.177 0.242
H20 0.706 -0.977 1.658
H21 -1.003 0.373 2.656
H22 -1.162 2.095 2.240
H23 -0.889 -0.859 -1.004
H24 -4.342 -2.559 0.152
H25 -4.203 -1.798 -1.456
H26 -5.630 -1.483 -0.441
H27 -0.016 2.948 0.132
H28 1.992 2.751 -1.311

# C#CCc1ccc(S(C)(=O)=O)o1

atom x y z
C1 -2.891 2.948 1.988
C2 -2.608 1.900 1.468
C3 -2.253 0.632 0.839
C4 -0.781 0.502 0.642
C5 0.280 1.296 0.938
C6 1.443 0.594 0.495
C7 0.988 -0.573 -0.026
S8 1.855 -1.922 -0.711
C9 1.453 -1.837 -2.426
O10 3.241 -1.611 -0.550
O11 1.302 -3.134 -0.194
O12 -0.369 -0.650 0.049
H13 -3.151 3.868 2.449
H14 -2.607 -0.198 1.452
H15 -2.756 0.546 -0.126
H16 0.229 2.260 1.414
H17 2.474 0.890 0.560
H18 0.377 -1.930 -2.536
H19 1.818 -0.898 -2.829
H20 1.956 -2.681 -2.894

# C=CC/C=C/C=C\C=C\C(=O)O

C4=C5 E: C3 and C6 on opposite sides
C6=C7 Z: C5 and C8 on the same side
C8=C9 E: C7 and C10 on opposite sides

atom x y z
C1 -5.123 0.102 0.797
C2 -3.838 -0.251 0.797
C3 -2.950 -0.213 -0.413
C4 -1.844 0.783 -0.245
C5 -0.538 0.479 -0.229
C6 0.488 1.484 -0.046
C7 1.823 1.275 -0.013
C8 2.469 -0.007 -0.152
C9 3.802 -0.169 -0.125
C10 4.385 -1.511 -0.274
O11 3.770 -2.540 -0.423
O12 5.734 -1.476 -0.227
H13 -5.614 0.429 -0.110
H14 -5.715 0.070 1.700
H15 -3.372 -0.571 1.722
H16 -3.553 0.048 -1.286
H17 -2.519 -1.200 -0.593
H18 -2.144 1.818 -0.107
H19 -0.240 -0.555 -0.359
H20 0.133 2.501 0.072
H21 2.473 2.130 0.128
H22 1.866 -0.898 -0.285
H23 4.482 0.662 0.003
H24 6.028 -2.389 -0.331